Geometry and vibrations, calculated (gas phase, Å, at the energy minimum)

COc1ncccc1OC(C)=O, C8H9NO3:

Frequencies (harmonic, cm-1): 59, 65, 91, 104, 111, 172, 215, 233, 325, 333, 352, 479, 528, 544, 571, 601, 614, 682, 770, 787, 813, 870, 921, 956, 983, 1028, 1061, 1070, 1080, 1126, 1185, 1209, 1218, 1243, 1292, 1300, 1359, 1408, 1457, 1481, 1487, 1490, 1494, 1510, 1521, 1631, 1655, 1832, 3059, 3067, 3140, 3144, 3172, 3184, 3187, 3206, 3222
Zero-point energy: 102.5 kcal/mol
Entropy at 298.15 K (vibrations below 60 cm^-1 counted as 60): 444.3 J/(mol K)
Rotational constants (GHz): 1.452, 0.813, 0.582

21
COc1ncccc1OC(C)=O
C 2.6562 0.9988 -0.2278
O 1.4247 0.3232 -0.4785
C 0.7035 0.0010 0.6048
N 1.1664 0.2363 1.8133
C 0.4007 -0.1213 2.8596
C -0.8342 -0.7210 2.7308
C -1.3215 -0.9623 1.4422
C -0.5481 -0.5964 0.3717
O -0.9517 -0.8654 -0.9232
C -1.2827 0.2271 -1.6797
C -1.4842 -0.1782 -3.1051
O -1.3807 1.3303 -1.2280
H 3.3293 0.3713 0.3513
H 3.0717 1.2050 -1.2077
H 2.4788 1.9236 0.3159
H 0.8155 0.0892 3.8355
H -1.4079 -0.9910 3.6038
H -2.2836 -1.4226 1.2703
H -0.5132 -0.4205 -3.5341
H -2.1051 -1.0684 -3.1616
H -1.9339 0.6413 -3.6535

CCO[C@H]1CCS[C@@H]2[C@H]3[C@@H](CC[C@H]3C)[C@H](NN)[C@]12C(F)(F)F, C15H25F3N2OS:

Frequencies (harmonic, cm-1): 34, 52, 56, 60, 79, 83, 89, 111, 128, 162, 176, 196, 202, 220, 224, 244, 246, 258, 268, 275, 300, 303, 321, 332, 356, 365, 401, 407, 452, 502, 524, 535, 564, 596, 617, 664, 672, 688, 730, 737, 754, 774, 785, 824, 830, 847, 858, 903, 914, 927, 940, 975, 985, 1005, 1007, 1022, 1039, 1053, 1060, 1074, 1093, 1104, 1120, 1135, 1137, 1145, 1156, 1163, 1176, 1185, 1187, 1198, 1205, 1209, 1215, 1237, 1250, 1259, 1274, 1279, 1290, 1306, 1307, 1309, 1316, 1317, 1328, 1336, 1353, 1368, 1374, 1386, 1392, 1401, 1406, 1418, 1421, 1427, 1445, 1478, 1489, 1492, 1501, 1503, 1504, 1508, 1510, 1517, 1530, 1668, 2954, 2991, 3004, 3032, 3037, 3042, 3044, 3046, 3047, 3052, 3055, 3058, 3062, 3070, 3094, 3104, 3107, 3122, 3125, 3126, 3131, 3134, 3446, 3505, 3575
Zero-point energy: 251.7 kcal/mol
Entropy at 298.15 K (vibrations below 60 cm^-1 counted as 60): 643.2 J/(mol K)
Rotational constants (GHz): 0.358, 0.233, 0.202

47
CCO[C@H]1CCS[C@@H]2[C@H]3[C@@H](CC[C@H]3C)[C@H](NN)[C@]12C(F)(F)F
C 4.2205 1.0471 2.0532
C 2.8904 1.5852 1.5847
O 2.5157 0.8629 0.4224
C 1.2263 1.2136 -0.0603
C 1.3487 2.4976 -0.8919
C 0.1433 2.8090 -1.7754
S -1.3542 2.0275 -1.1475
C -0.7632 0.3485 -1.4946
C -1.7038 -0.7614 -1.0310
C -1.2871 -1.0476 0.3972
C -2.1605 -2.2410 0.7670
C -3.4386 -2.0743 -0.1095
C -3.2358 -0.8163 -1.0033
C -3.9542 0.3905 -0.4095
C 0.2199 -1.1509 0.2751
N 0.9143 -1.0226 1.5469
N 0.6108 -2.1723 2.3463
C 0.5995 -0.0153 -0.7577
C 1.5469 -0.6139 -1.7928
F 2.5991 -1.2281 -1.2469
F 2.0190 0.3051 -2.6478
F 0.9256 -1.5415 -2.5467
H 4.9731 1.1670 1.2764
H 4.1426 -0.0122 2.2939
H 4.5499 1.5797 2.9439
H 2.1193 1.4521 2.3506
H 2.9703 2.6529 1.3607
H 0.5704 1.4105 0.7914
H 1.4912 3.3147 -0.1845
H 2.2511 2.4297 -1.4973
H -0.0481 3.8787 -1.8265
H 0.2970 2.4494 -2.7932
H -0.6117 0.3198 -2.5735
H -1.3980 -1.6419 -1.6110
H -1.5166 -0.1834 1.0285
H -1.6398 -3.1646 0.5105
H -2.3807 -2.2867 1.8299
H -4.3361 -1.9640 0.4989
H -3.5837 -2.9577 -0.7308
H -3.6351 -0.9958 -2.0027
H -3.5576 0.6562 0.5711
H -3.8848 1.2656 -1.0512
H -5.0103 0.1507 -0.2822
H 0.4471 -2.1196 -0.1948
H 1.9087 -0.9547 1.3672
H 0.7524 -1.9127 3.3122
H 1.2469 -2.9351 2.1348

Cc1c(OC(F)(F)F)cc(COc2ccncc2)c(NN)c1CCl, C15H15ClF3N3O2:

Frequencies (harmonic, cm-1): 13, 22, 35, 46, 53, 56, 65, 69, 107, 119, 149, 158, 178, 208, 229, 245, 264, 291, 303, 314, 332, 343, 375, 390, 398, 444, 464, 474, 506, 516, 533, 546, 572, 599, 619, 640, 644, 671, 698, 712, 724, 747, 754, 797, 809, 816, 837, 855, 859, 895, 920, 951, 964, 972, 1001, 1006, 1016, 1050, 1061, 1062, 1078, 1101, 1108, 1121, 1138, 1192, 1208, 1234, 1240, 1251, 1265, 1267, 1272, 1295, 1304, 1307, 1317, 1337, 1349, 1368, 1398, 1418, 1435, 1450, 1492, 1499, 1508, 1512, 1516, 1530, 1535, 1622, 1635, 1643, 1660, 1678, 3044, 3077, 3100, 3111, 3128, 3157, 3169, 3174, 3176, 3208, 3212, 3217, 3452, 3529, 3572
Zero-point energy: 184.6 kcal/mol
Entropy at 298.15 K (vibrations below 60 cm^-1 counted as 60): 656.7 J/(mol K)
Rotational constants (GHz): 0.260, 0.171, 0.116

39
Cc1c(OC(F)(F)F)cc(COc2ccncc2)c(NN)c1CCl
C 1.3702 1.5387 -3.3174
C 0.7285 0.6903 -2.2560
C -0.3930 1.1247 -1.5651
O -0.9455 2.3745 -1.8821
C -0.5852 3.3931 -1.0766
F -1.1339 4.4952 -1.5522
F -0.9936 3.2241 0.1793
F 0.7392 3.5629 -1.0357
C -1.0444 0.3455 -0.6215
C -0.5724 -0.9216 -0.3283
C -1.3355 -1.8290 0.6043
O -2.3060 -1.1267 1.3670
C -1.8485 -0.3957 2.4127
C -2.8037 0.3046 3.1464
C -2.3826 1.0620 4.2250
N -1.1074 1.1700 4.6187
C -0.2138 0.4929 3.8999
C -0.5142 -0.2982 2.7941
C 0.5812 -1.3814 -0.9742
N 1.0236 -2.6990 -0.6980
N 1.5884 -2.8142 0.6117
C 1.2357 -0.5753 -1.9135
C 2.5052 -1.0521 -2.5396
Cl 2.2034 -2.1882 -3.9080
H 2.2869 2.0033 -2.9525
H 0.6993 2.3339 -3.6262
H 1.6159 0.9393 -4.1929
H -1.9352 0.7234 -0.1419
H -0.6588 -2.3731 1.2587
H -1.8988 -2.5546 0.0197
H -3.8458 0.2473 2.8689
H -3.1079 1.6143 4.8084
H 0.8174 0.5830 4.2179
H 0.2790 -0.8038 2.2635
H 1.6395 -3.0472 -1.4199
H 1.5362 -3.7870 0.8818
H 2.5659 -2.5414 0.6074
H 3.0868 -0.2365 -2.9507
H 3.1241 -1.5979 -1.8329

CC(=O)O/C=C/c1ccccc1, C10H10O2:

Frequencies (harmonic, cm-1): 23, 54, 69, 77, 97, 188, 216, 272, 318, 408, 415, 481, 517, 598, 619, 627, 660, 703, 762, 836, 849, 858, 926, 955, 964, 986, 1004, 1011, 1018, 1051, 1071, 1100, 1141, 1173, 1202, 1232, 1262, 1312, 1322, 1344, 1362, 1411, 1480, 1483, 1487, 1534, 1626, 1652, 1714, 1817, 3067, 3143, 3173, 3176, 3182, 3184, 3191, 3199, 3210, 3237
Zero-point energy: 110.1 kcal/mol
Entropy at 298.15 K (vibrations below 60 cm^-1 counted as 60): 448.3 J/(mol K)
Rotational constants (GHz): 3.379, 0.356, 0.324

22
CC(=O)O/C=C/c1ccccc1
C -3.2228 -0.5410 3.4590
C -1.9402 -0.0386 2.8755
O -1.1309 0.6499 3.4325
O -1.8047 -0.4746 1.5917
C -0.6653 -0.0820 0.9198
C -0.5021 -0.4484 -0.3503
C 0.6606 -0.0926 -1.1680
C 1.8682 0.3476 -0.6134
C 2.9323 0.7051 -1.4279
C 2.8190 0.6199 -2.8131
C 1.6329 0.1649 -3.3752
C 0.5658 -0.1904 -2.5586
H -3.2587 -1.6256 3.3867
H -4.0610 -0.1431 2.8906
H -3.2917 -0.2282 4.4942
H 0.0176 0.5197 1.4977
H -1.2888 -1.0209 -0.8261
H 1.9830 0.3954 0.4606
H 3.8569 1.0422 -0.9810
H 3.6507 0.8963 -3.4451
H 1.5363 0.0863 -4.4488
H -0.3573 -0.5417 -3.0008